Computed conformers (gas phase, atoms numbered as in the SMILES, hydrogens last, ±0.1 kcal/mol)

**C(=N/[C@@H]1CC[C@@H]1CC[C@H]1CNC[C@H]2CCC[C@H]21)/c1nnc[nH]1**

{"conformer": "1", "shape": "C1-N2-C3-C4 168°; C5-C6-C7-C8 84°; C6-C7-C8-C9 64°; C7-C8-C9-C10 59°; N2-C1-C18-N19 -165°; C8 on C9 equatorial; C14 on C13 equatorial; C16 on C17 axial", "relative_energy_kcal_per_mol": 0.00}
{"conformer": "2", "shape": "C1-N2-C3-C4 -133°; C5-C6-C7-C8 -172°; C6-C7-C8-C9 -53°; C7-C8-C9-C10 90°; N2-C1-C18-N19 70°; C8 on C9 axial; C14 on C13 axial; C16 on C17 equatorial; hydrogen bond N22-H···N11 1.96 Å", "relative_energy_kcal_per_mol": 0.76}
{"conformer": "3", "shape": "C1-N2-C3-C4 178°; C5-C6-C7-C8 77°; C6-C7-C8-C9 180°; C7-C8-C9-C10 176°; N2-C1-C18-N19 1°; C8 on C9 equatorial; C14 on C13 equatorial; C16 on C17 axial", "relative_energy_kcal_per_mol": 1.45}
{"conformer": "4", "shape": "C1-N2-C3-C4 -147°; C5-C6-C7-C8 -177°; C6-C7-C8-C9 -175°; C7-C8-C9-C10 176°; N2-C1-C18-N19 170°; C8 on C9 equatorial; C14 on C13 equatorial; C16 on C17 axial", "relative_energy_kcal_per_mol": 1.49}
{"conformer": "5", "shape": "C1-N2-C3-C4 -166°; C5-C6-C7-C8 67°; C6-C7-C8-C9 173°; C7-C8-C9-C10 63°; N2-C1-C18-N19 -11°; C8 on C9 equatorial; C14 on C13 equatorial; C16 on C17 axial", "relative_energy_kcal_per_mol": 2.77}

**C[S@@](=O)C[C@@H](C#N)CC#N**

{"conformer": "1", "shape": "C1-S2-C4-C5 -171°; S2-C4-C5-C6 -53°; C4-C5-C8-C9 61°", "relative_energy_kcal_per_mol": 0.00}
{"conformer": "2", "shape": "C1-S2-C4-C5 -72°; S2-C4-C5-C6 90°; C4-C5-C8-C9 -55°", "relative_energy_kcal_per_mol": 0.12}
{"conformer": "3", "shape": "C1-S2-C4-C5 -80°; S2-C4-C5-C6 85°; C4-C5-C8-C9 59°", "relative_energy_kcal_per_mol": 0.54}
{"conformer": "4", "shape": "C1-S2-C4-C5 178°; S2-C4-C5-C6 -64°; C4-C5-C8-C9 168°", "relative_energy_kcal_per_mol": 1.45}
{"conformer": "5", "shape": "C1-S2-C4-C5 -69°; S2-C4-C5-C6 92°; C4-C5-C8-C9 177°", "relative_energy_kcal_per_mol": 1.47}